Conformers of O/N=C/[C@@]12CCCS[C@@]13NCC[C@@H]3CC2, computed (gas phase, atoms numbered as in the SMILES, hydrogens last, machine-learned potential, ±0.1 kcal/mol):

| conformer | shape | relative energy (kcal/mol) |
| --- | --- | --- |
| 1 | H16-O1-N2-C3 -180°; N2-C3-C4-C5 114°; C3 on C4 equatorial; C15 on C4 axial; N10 on C9 axial; C13 on C9 equatorial | 0.00 |
| 2 | H16-O1-N2-C3 179°; N2-C3-C4-C5 130° | 3.19 |
| 3 | H16-O1-N2-C3 -180°; N2-C3-C4-C5 62° | 4.71 |
| 4 | H16-O1-N2-C3 -179°; N2-C3-C4-C5 -114°; hydrogen bond N10-H···N2 2.10 Å | 4.92 |